## Conformers (calculated, gas phase, atoms numbered as in the SMILES, hydrogens last, machine-learned potential, ±0.1 kcal/mol)

### c1ccc(CO[C@H]2CCCC[C@H]3CCCC[C@H]32)cc1

conformer	shape	energy above the lowest (kcal/mol)
1	C3-C4-C5-O6 -87°; C4-C5-O6-C7 171°; C5-O6-C7-C8 67°; C11 on C12 equatorial; C7 on C17 axial	0.00
2	C3-C4-C5-O6 -125°; C4-C5-O6-C7 65°; C5-O6-C7-C8 70°; C11 on C12 axial; C7 on C17 equatorial	0.12
3	C3-C4-C5-O6 -133°; C4-C5-O6-C7 70°; C5-O6-C7-C8 86°; C11 on C12 axial; C7 on C17 equatorial	0.15
4	C3-C4-C5-O6 -17°; C4-C5-O6-C7 178°; C5-O6-C7-C8 71°; C11 on C12 axial; C7 on C17 equatorial	0.48
5	C3-C4-C5-O6 -13°; C4-C5-O6-C7 -178°; C5-O6-C7-C8 81°; C11 on C12 axial; C7 on C17 equatorial	1.16

### c1ccc(CO[C@H]2CCCC[C@H]3CCCC[C@@H]32)cc1

conformer	shape	energy above the lowest (kcal/mol)
1	C3-C4-C5-O6 -141°; C4-C5-O6-C7 66°; C5-O6-C7-C8 68°; C11 on C12 equatorial; C7 on C17 equatorial	0.00
2	C3-C4-C5-O6 -42°; C4-C5-O6-C7 -69°; C5-O6-C7-C8 151°; C11 on C12 equatorial; C7 on C17 equatorial	0.09
3	C3-C4-C5-O6 132°; C4-C5-O6-C7 -68°; C5-O6-C7-C8 153°; C11 on C12 equatorial; C7 on C17 equatorial	0.10
4	C3-C4-C5-O6 -115°; C4-C5-O6-C7 77°; C5-O6-C7-C8 145°; C11 on C12 equatorial; C7 on C17 equatorial	0.60
5	C3-C4-C5-O6 -51°; C4-C5-O6-C7 172°; C5-O6-C7-C8 152°; C11 on C12 equatorial; C7 on C17 equatorial	0.99

### c1ccc(CO[C@H]2CCCC[C@@H]3CCCC[C@H]32)cc1

conformer	shape	energy above the lowest (kcal/mol)
1	C3-C4-C5-O6 132°; C4-C5-O6-C7 -63°; C5-O6-C7-C8 164°; C11 on C12 equatorial; C7 on C17 equatorial	0.00
2	C3-C4-C5-O6 44°; C4-C5-O6-C7 70°; C5-O6-C7-C8 84°; C11 on C12 equatorial; C7 on C17 equatorial	0.01
3	C3-C4-C5-O6 16°; C4-C5-O6-C7 -174°; C5-O6-C7-C8 164°; C11 on C12 equatorial; C7 on C17 equatorial	0.74
4	C3-C4-C5-O6 -29°; C4-C5-O6-C7 178°; C5-O6-C7-C8 79°; C11 on C12 equatorial; C7 on C17 equatorial	1.08